Distorted molecules, calculated positions (pm), relaxed positions (pm), forces (nN, ±0.014) and work on the way back, half of force times distance (zJ). Atoms in the order of the SMILES, hydrogens last

## CC(=O)[C@H](O)/C=C/C(F)(F)F

18
positions, relaxed positions, forces, work
C -220.1 14.3 110.1 -226.4 7.8 114.8 -4.923 -7.731 7.027 57
C -194.8 -27.5 -19.9 -186.9 -26.0 -25.8 9.182 7.318 -5.089 57
O -238.8 -107.6 -90.4 -243.1 -110.7 -91.5 -5.008 -6.931 -2.945 23
C -75.3 55.7 -98.5 -70.2 50.2 -89.2 2.524 -3.574 7.735 52
O -46.0 1.9 -217.0 -46.2 2.0 -217.6 -2.190 -2.369 -2.607 1
C 52.5 42.6 0.9 51.6 42.2 -1.9 -6.855 2.307 -3.755 8
C 159.3 -13.3 -40.9 163.8 -17.4 -40.7 6.018 -2.736 -0.578 19
C 282.6 -22.3 45.0 284.3 -25.0 46.4 0.161 -1.021 0.155 2
F 266.5 38.5 162.6 266.4 33.7 165.3 -0.088 -0.417 0.469 2
F 391.0 30.3 -9.7 389.9 33.6 -11.2 0.360 1.281 -1.086 3
F 319.9 -151.1 65.7 318.7 -152.3 70.0 -1.135 0.257 0.590 2
H -157.7 -44.7 185.7 -157.0 -40.7 183.5 -0.803 1.348 -1.836 4
H -220.7 111.8 136.9 -221.1 115.1 132.6 0.653 4.950 0.332 7
H -325.0 -27.8 130.6 -326.7 -28.9 134.2 1.877 1.186 0.188 -2
H -108.2 154.2 -97.4 -101.6 155.5 -93.2 -0.626 3.479 -0.539 -1
H -117.1 -68.1 -229.5 -114.2 -65.1 -233.2 1.642 1.375 0.011 4
H 46.6 89.8 93.2 45.7 88.4 95.8 -0.142 1.105 2.463 2
H 175.3 -62.3 -135.4 173.2 -62.5 -138.4 -0.650 0.171 -0.536 1

Sum of the work: 242 zJ. Energy above the relaxed shape: 246 zJ

## ClCc1cccnc1-c1ccncc1

23
positions, relaxed positions, forces, work
Cl -239.3 103.2 214.5 -239.3 103.2 214.5 -0.005 -0.012 -0.011 0
C -188.3 112.6 42.3 -188.3 112.6 42.3 0.018 -0.016 0.027 0
C -41.7 139.6 29.7 -41.7 139.6 29.7 -0.286 -0.178 -0.009 0
C 3.6 270.4 45.6 3.6 270.4 45.6 -2.290 1.634 0.704 0
C 137.6 299.6 28.0 137.6 299.6 28.0 -9.346 7.582 3.256 0
C 190.9 190.2 -3.0 222.6 195.6 -8.1 25.027 3.291 -4.178 416
N 182.0 69.9 -24.1 182.0 69.9 -24.1 -5.601 -7.973 -0.456 0
C 52.5 41.1 -3.3 52.5 41.1 -3.3 -2.441 -3.382 -0.158 0
C 17.9 -102.0 -21.6 17.9 -102.0 -21.6 -0.316 0.040 0.067 0
C 71.6 -172.5 -129.1 71.6 -172.5 -129.1 0.050 0.063 0.034 0
C 39.6 -306.6 -144.5 39.6 -306.6 -144.5 -0.001 -0.074 -0.006 0
N -39.5 -374.4 -60.6 -39.5 -374.4 -60.6 0.015 0.019 -0.031 0
C -88.6 -306.7 43.2 -88.6 -306.7 43.2 0.040 0.002 0.001 0
C -63.7 -172.0 67.0 -63.7 -172.0 67.0 -0.031 -0.040 0.035 0
H -245.9 194.0 -0.7 -245.9 194.0 -0.7 0.010 -0.005 0.010 0
H -217.5 19.1 -4.0 -217.5 19.1 -4.0 0.011 0.014 0.002 0
H -67.0 348.3 71.3 -67.0 348.3 71.3 -0.374 -0.079 0.029 0
H 175.6 399.9 40.1 175.6 399.9 40.1 0.690 -0.679 -0.259 0
H 327.9 213.8 -25.2 327.9 213.8 -25.2 -5.140 -0.215 0.963 0
H 137.7 -123.1 -198.8 137.7 -123.1 -198.8 0.006 0.000 -0.039 0
H 79.5 -362.8 -227.9 79.5 -362.8 -227.9 -0.010 0.015 0.014 0
H -150.9 -363.0 111.5 -150.9 -363.0 111.5 -0.026 -0.011 0.014 0
H -105.5 -124.3 154.5 -105.5 -124.3 154.5 0.001 0.002 -0.009 0

Sum of the work: 416 zJ. Energy above the relaxed shape: 484 zJ